Computed proton affinities (isolated molecules, 298.15 K, machine-learned potential, ±0.5 kcal/mol)

CC(=O)OCNC(=O)C(N)C(C)=O

ion formed: atom; proton affinity (kcal/mol)
- CC(=O)OCNC(=O)C([NH3+])C(C)=O: N; 223.1
- CC(=O)OCNC(=[OH+])C(N)C(C)=O: O; 217.0

NC(=O)N1CCN(F)CC1

- NC(=[OH+])N1CCN(F)CC1: O; 212.4
- NC(=O)N1CC[NH+](F)CC1: N; 208.7

CC(C)Oc1ncns1

- CC(C)Oc1[nH+]cns1: N; 213.9
- CC(C)Oc1nc[nH+]s1: N; 211.7
- CC(C)[OH+]c1ncns1: O; 175.1

FC(F)c1cccc(C=COc2ccccc2)c1

- FC(F)c1cccc(C=C[OH+]c2ccccc2)c1: O; 188.2